## Enthalpies of isomers (computed, isolated molecules, 298.15 K)

### C9H11F3O2 (±1 kJ/mol)

| isomer | ΔH relative to the lowest isomer listed (kJ/mol) |
| --- | --- |
| C=C[C@@H](C[C@H](C=C)C(F)(F)F)C(=O)O | 0.0 |
| C=C[C@H](C[C@H](C=C)C(=O)O)C(F)(F)F | 0.2 |

### C10H18N6O (±1.1 kJ/mol)

| isomer | ΔH relative to the lowest isomer listed (kJ/mol) |
| --- | --- |
| CN[C@@]1(NO)C[C@H](N(C)C)Cc2ncnnc21 | 0.0 |
| CN[C@@]1(NO)C[C@@H](N(C)C)Cc2ncnnc21 | 6.1 |

### C4H8N3P (±1.5 kJ/mol)

| isomer | ΔH relative to the lowest isomer listed (kJ/mol) |
| --- | --- |
| CP(C)n1cnnc1 | 0.0 |
| CP(C)n1nccn1 | 29.6 |
| CP(C)n1ccnn1 | 38.9 |

### C3H7N3O (±0.7 kJ/mol)

| isomer | ΔH relative to the lowest isomer listed (kJ/mol) |
| --- | --- |
| C/N=N/CC(N)=O | 0.0 |
| C/N=N\CC(N)=O | 29.5 |